Relaxed molecules, calculated positions (Å). Atoms in the order of the SMILES, hydrogens last

{"atoms": ["C", "S", "O", "C", "C", "C", "C", "C", "C", "C", "C", "O", "O", "H", "H", "H", "H", "H", "H", "H", "H", "H", "H", "H", "H"],
 "positions": [[0.068, -5.003, 0.75], [-0.331, -3.73, 1.957], [0.904, -2.944, 2.176], [-1.379, -2.78, 0.891], [-1.04, -1.519, 0.597], [-1.859, -0.644, -0.214], [-1.545, 0.627, -0.548], [-0.343, 1.339, -0.166], [-0.117, 2.609, -0.527], [1.104, 3.371, -0.137], [1.751, 4.068, -1.306], [1.28, 4.191, -2.404], [2.952, 4.58, -0.964], [0.733, -5.708, 1.242], [0.563, -4.53, -0.094], [-0.848, -5.505, 0.44], [-2.302, -3.25, 0.575], [-0.098, -1.162, 0.998], [-2.796, -1.051, -0.575], [-2.247, 1.178, -1.163], [0.399, 0.822, 0.431], [-0.844, 3.132, -1.137], [0.862, 4.156, 0.587], [1.844, 2.731, 0.343], [3.29, 5.026, -1.751]]}

Bonds of each atom but hydrogen, with their lengths:
C1: S2 1.799, H14 1.087, H15 1.087, H16 1.090
S2: C1 1.799, O3 1.480, C4 1.771
O3: S2 1.480
C4: S2 1.771, C5 1.338, H17 1.083
C5: C4 1.338, C6 1.447, H18 1.084
C6: C5 1.447, C7 1.351, H19 1.083
C7: C6 1.351, C8 1.448, H20 1.084
C8: C7 1.448, C9 1.340, H21 1.084
C9: C8 1.340, C10 1.491, H22 1.084
C10: C9 1.491, C11 1.507, H23 1.095, H24 1.090
C11: C10 1.507, O12 1.201, O13 1.350
O12: C11 1.201
O13: C11 1.350, H25 0.966

Double bonds: S2=O3, C4=C5, C6=C7, C8=C9, C11=O12

SMILES: C[S@@](=O)/C=C/C=C\C=C\CC(=O)O

{"atoms": ["C", "C", "C", "C", "C", "C", "N", "C", "C", "C", "C", "O", "C", "C", "H", "H", "H", "H", "H", "H", "H", "H", "H", "H", "H"],
 "positions": [[0.177, -3.91, 1.26], [-0.242, -3.475, 0.006], [-0.419, -2.12, -0.245], [-0.179, -1.185, 0.762], [-0.39, 0.264, 0.528], [-1.667, 0.798, -0.02], [-0.486, 0.721, -0.866], [0.134, 1.932, -1.158], [-0.328, 3.187, -1.399], [0.832, 3.967, -1.731], [1.889, 3.126, -1.658], [1.478, 1.87, -1.309], [0.246, -1.625, 2.014], [0.422, -2.981, 2.264], [0.317, -4.966, 1.45], [-0.423, -4.193, -0.782], [-0.723, -1.775, -1.223], [0.141, 0.929, 1.199], [-2.452, 0.102, -0.278], [-1.981, 1.781, 0.308], [-1.352, 3.509, -1.361], [0.866, 5.011, -1.985], [2.945, 3.247, -1.809], [0.444, -0.902, 2.795], [0.754, -3.31, 3.238]]}

Bonds of each atom but hydrogen, with their lengths:
C1: C2 1.392, C14 1.390, H15 1.082
C2: C1 1.392, C3 1.389, H16 1.081
C3: C2 1.389, C4 1.395, H17 1.081
C4: C3 1.395, C5 1.483, C13 1.393
C5: C4 1.483, C6 1.489, N7 1.470, H18 1.084
C6: C5 1.489, N7 1.455, H19 1.080, H20 1.083
N7: C5 1.470, C6 1.455, C8 1.391
C8: N7 1.391, C9 1.359, O12 1.354
C9: C8 1.359, C10 1.437, H21 1.074
C10: C9 1.437, C11 1.353, H22 1.075
C11: C10 1.353, O12 1.367, H23 1.074
O12: C8 1.354, C11 1.367
C13: C4 1.393, C14 1.390, H24 1.083
C14: C1 1.390, C13 1.390, H25 1.080

Aromatic bonds: C1:C2, C1:C14, C2:C3, C3:C4, C4:C13, C8:C9, C8:O12, C9:C10, C10:C11, C11:O12, C13:C14

SMILES: c1ccc([C@@H]2CN2c2ccco2)cc1

{"atoms": ["C", "N", "C", "C", "C", "N", "O", "C", "C", "O", "H", "H", "H", "H", "H", "H", "H", "H", "H", "H", "H", "H"],
 "positions": [[0.14, 2.031, -1.971], [-0.218, 0.743, -1.404], [-1.664, 0.605, -1.36], [0.38, 0.6, -0.09], [0.289, -0.823, 0.44], [1.031, -1.701, -0.506], [0.347, -2.568, -0.991], [0.972, -0.932, 1.776], [0.494, -1.871, 2.787], [0.196, -0.472, 2.879], [1.224, 2.115, -2.036], [-0.272, 2.113, -2.975], [-0.24, 2.872, -1.371], [-2.066, 0.758, -2.359], [-1.944, -0.396, -1.039], [-2.129, 1.335, -0.68], [1.437, 0.86, -0.172], [-0.073, 1.273, 0.656], [-0.74, -1.176, 0.523], [2.013, -0.628, 1.799], [-0.355, -2.502, 2.555], [1.178, -2.239, 3.539]]}

Bonds of each atom but hydrogen, with their lengths:
C1: N2 1.452, H11 1.089, H12 1.088, H13 1.101
N2: C1 1.452, C3 1.453, C4 1.451
C3: N2 1.453, H14 1.088, H15 1.088, H16 1.101
C4: N2 1.451, C5 1.521, H17 1.092, H18 1.102
C5: C4 1.521, N6 1.489, C8 1.504, H19 1.091
N6: C5 1.489, O7 1.206
O7: N6 1.206
C8: C5 1.504, C9 1.460, O10 1.425, H20 1.085
C9: C8 1.460, O10 1.433, H21 1.083, H22 1.081
O10: C8 1.425, C9 1.433

Double bond: N6=O7

SMILES: CN(C)C[C@@H](N=O)[C@@H]1CO1

{"atoms": ["O", "C", "C", "C", "O", "C", "C", "C", "O", "C", "F", "F", "F", "H", "H", "H", "H", "H", "H", "H", "H", "H"],
 "positions": [[0.325, 0.207, 1.97], [0.4, 0.014, 0.782], [0.822, -1.279, 0.103], [0.036, -2.441, 0.719], [0.364, -2.655, 2.068], [0.492, -1.053, -1.382], [-0.544, 0.083, -1.4], [-0.052, 0.999, -0.296], [-1.063, 1.875, 0.181], [-0.687, 3.151, 0.353], [-1.705, 3.817, 0.859], [0.361, 3.277, 1.167], [-0.339, 3.731, -0.806], [1.88, -1.462, 0.287], [0.284, -3.356, 0.182], [-1.04, -2.263, 0.591], [0.298, -1.805, 2.519], [1.385, -0.745, -1.926], [0.115, -1.956, -1.857], [-1.532, -0.289, -1.126], [-0.62, 0.586, -2.361], [0.822, 1.561, -0.633]]}

Bonds of each atom but hydrogen, with their lengths:
O1: C2 1.206
C2: O1 1.206, C3 1.520, C8 1.529
C3: C2 1.520, C4 1.532, C6 1.538, H14 1.089
C4: C3 1.532, O5 1.405, H15 1.090, H16 1.098
O5: C4 1.405, H17 0.964
C6: C3 1.538, C7 1.538, H18 1.090, H19 1.088
C7: C6 1.538, C8 1.517, H20 1.091, H21 1.087
C8: C2 1.529, C7 1.517, O9 1.420, H22 1.092
O9: C8 1.420, C10 1.341
C10: O9 1.341, F11 1.318, F12 1.333, F13 1.342
F11: C10 1.318
F12: C10 1.333
F13: C10 1.342

Double bond: O1=C2

SMILES: O=C1[C@@H](CO)CC[C@H]1OC(F)(F)F